Computed bond strengths (isolated molecules, 298.15 K, ±2 kJ/mol):

**BrCCC(Br)Br**

bond	radicals formed	bond dissociation enthalpy (kJ/mol)
C-Br	[Br] + [CH2]CC(Br)Br	298.5
C-C	[CH2]Br + [CH2]C(Br)Br	372.9
C-C	[CH2]CBr + Br[CH]Br	362.7
C-Br	Br[CH]CCBr + [Br]	277.0
C-H	Br[CH]CC(Br)Br + [H]	414.0
C-H	BrC[CH]C(Br)Br + [H]	407.5
C-H	BrCC[C](Br)Br + [H]	403.3

**CC(CC(N)=O)c1ccccc1**

bond	radicals formed	bond dissociation enthalpy (kJ/mol)
C-C	[CH3] + NC(=O)C[CH]c1ccccc1	322.5
C-C	C[CH]c1ccccc1 + [CH2]C(N)=O	309.7
C-C	[CH2]C(C)c1ccccc1 + N[C]=O	369.0
C-N	CC(C[C]=O)c1ccccc1 + [NH2]	414.8
C-C	C[CH]CC(N)=O + [c]1ccccc1	425.0
C-H	[CH2]C(CC(N)=O)c1ccccc1 + [H]	424.2
C-H	C[C](CC(N)=O)c1ccccc1 + [H]	363.5
C-H	CC([CH]C(N)=O)c1ccccc1 + [H]	397.9
N-H	CC(CC([NH])=O)c1ccccc1 + [H]	470.9
C-H	CC(CC(N)=O)c1[c]cccc1 + [H]	467.1
C-H	CC(CC(N)=O)c1c[c]ccc1 + [H]	470.2
C-H	CC(CC(N)=O)c1cc[c]cc1 + [H]	472.4

**CN(C)c1ccc2nc(C3CC3)[nH]c2c1**

bond	radicals formed	bond dissociation enthalpy (kJ/mol)
C-N	[CH3] + C[N]c1ccc2nc(C3CC3)[nH]c2c1	279.3
C-N	C[N]C + [c]1ccc2nc(C3CC3)[nH]c2c1	390.0
C-C	CN(C)c1ccc2n[c][nH]c2c1 + [CH]1CC1	498.3
C-H	[CH2]N(C)c1ccc2nc(C3CC3)[nH]c2c1 + [H]	374.7
C-H	CN(C)c1[c]cc2nc(C3CC3)[nH]c2c1 + [H]	465.1
C-H	CN(C)c1c[c]c2nc(C3CC3)[nH]c2c1 + [H]	476.6
C-H	CN(C)c1ccc2nc([C]3CC3)[nH]c2c1 + [H]	414.5
C-H	CN(C)c1ccc2nc(C3[CH]C3)[nH]c2c1 + [H]	455.0
N-H	CN(C)c1ccc2c(c1)[N]C(C1CC1)=N2 + [H]	363.9
C-H	CN(C)c1[c]c2[nH]c(C3CC3)nc2cc1 + [H]	469.6